## Computed bond dissociation enthalpy by substituent (gas phase, 298.15 K, machine-learned potential, ±0.02 eV)

substituent: molecule | product | bond dissociation enthalpy (eV)
- isopropenyl: C=C(C)C(F)Cc1ccc(Cl)cc1 | C=C(C)[C](F)Cc1ccc(Cl)cc1 + [H] | 3.749
- propynyl: CC#CC(F)Cc1ccc(Cl)cc1 | CC#C[C](F)Cc1ccc(Cl)cc1 + [H] | 3.837
- ethynyl: C#CC(F)Cc1ccc(Cl)cc1 | C#C[C](F)Cc1ccc(Cl)cc1 + [H] | 3.848
- acetyl: CC(=O)C(F)Cc1ccc(Cl)cc1 | CC(=O)[C](F)Cc1ccc(Cl)cc1 + [H] | 3.874
- cyclopropyl: FC(Cc1ccc(Cl)cc1)C1CC1 | F[C](Cc1ccc(Cl)cc1)C1CC1 + [H] | 4.214
- acetamido: CC(=O)NC(F)Cc1ccc(Cl)cc1 | CC(=O)N[C](F)Cc1ccc(Cl)cc1 + [H] | 4.277
- aminomethyl: NCC(F)Cc1ccc(Cl)cc1 | NC[C](F)Cc1ccc(Cl)cc1 + [H] | 4.305
- cyanomethyl: N#CCC(F)Cc1ccc(Cl)cc1 | N#CC[C](F)Cc1ccc(Cl)cc1 + [H] | 4.315
- H: FCCc1ccc(Cl)cc1 | F[CH]Cc1ccc(Cl)cc1 + [H] | 4.330
- trifluoromethyl: FC(Cc1ccc(Cl)cc1)C(F)(F)F | F[C](Cc1ccc(Cl)cc1)C(F)(F)F + [H] | 4.371

- ethynyl: C#CCOCN | C#C[CH2] + NC[O] | 3.107
- phenyl: NCOCc1ccccc1 | NC[O] + [CH2]c1ccccc1 | 3.140
- acetyl: CC(=O)COCN | [CH2]C(C)=O + NC[O] | 3.384
- carboxy: NCOCC(=O)O | NC[O] + [CH2]C(=O)O | 3.430
- amino: NCOCN | [CH2]N + NC[O] | 3.591
- ethyl: CCCOCN | [CH2]CC + NC[O] | 3.708
- isopropyl: CC(C)COCN | [CH2]C(C)C + NC[O] | 3.725
- chloro: NCOCCl | NC[O] + [CH2]Cl | 3.729
- benzyl: NCOCCc1ccccc1 | NC[O] + [CH2]Cc1ccccc1 | 3.731
- methylsulfonyl: CS(=O)(=O)COCN | [CH2]S(C)(=O)=O + NC[O] | 3.763
- hydroxy: NCOCO | NC[O] + [CH2]O | 3.848
- fluoro: NCOCF | NC[O] + [CH2]F | 4.074

- tert-butyl: CN(C)C(=O)CC(C)(C)C | [CH2]N(C)C(=O)CC(C)(C)C + [H] | 3.969
- methyl: CCC(=O)N(C)C | [CH2]N(C)C(=O)CC + [H] | 3.974
- amino: CN(C)C(=O)CN | [CH2]N(C)C(=O)CN + [H] | 3.988
- isopropenyl: C=C(C)CC(=O)N(C)C | [CH2]N(C)C(=O)CC(=C)C + [H] | 4.000
- 2-oxopropyl: CC(=O)CCC(=O)N(C)C | [CH2]N(C)C(=O)CCC(C)=O + [H] | 4.000
- 4-fluorophenyl: CN(C)C(=O)Cc1ccc(F)cc1 | [CH2]N(C)C(=O)Cc1ccc(F)cc1 + [H] | 4.006
- 4-methylphenyl: Cc1ccc(CC(=O)N(C)C)cc1 | [CH2]N(C)C(=O)Cc1ccc(C)cc1 + [H] | 4.007
- bromo: CN(C)C(=O)CBr | [CH2]N(C)C(=O)CBr + [H] | 4.016
- dimethylphosphino: CN(C)C(=O)CP(C)C | [CH2]N(C)C(=O)CP(C)C + [H] | 4.020
- carboxy: CN(C)C(=O)CC(=O)O | [CH2]N(C)C(=O)CC(=O)O + [H] | 4.034
- acetyl: CC(=O)CC(=O)N(C)C | [CH2]N(C)C(=O)CC(C)=O + [H] | 4.045
- 2-furyl: CN(C)C(=O)Cc1ccco1 | [CH2]N(C)C(=O)Cc1ccco1 + [H] | 4.052